Vibrations (computed, gas phase, harmonic)

CC(=O)O[C@@H]1CC[C@H]1F, C6H9FO2:

Frequencies (harmonic, cm-1): 46, 59, 92, 140, 175, 246, 349, 374, 446, 530, 593, 612, 667, 799, 835, 922, 935, 947, 1020, 1054, 1073, 1105, 1121, 1149, 1168, 1204, 1244, 1257, 1271, 1284, 1296, 1379, 1410, 1433, 1481, 1488, 1489, 1512, 1802, 3068, 3087, 3090, 3092, 3108, 3142, 3158, 3171, 3183
Zero-point energy: 383 kJ/mol
Entropy at 298.15 K (vibrations below 60 cm^-1 counted as 60): 400.0 J/(mol K)
Rotational constants (GHz): 3.307, 0.948, 0.821

c1cncc(CCCc2ccccc2CN[C@@H]2CCOCN2)c1, C19H25N3O:

Frequencies (harmonic, cm-1): 27, 31, 44, 49, 60, 72, 90, 91, 122, 140, 172, 202, 205, 224, 272, 299, 311, 344, 367, 383, 392, 409, 412, 471, 477, 497, 504, 515, 553, 578, 610, 622, 636, 666, 723, 727, 750, 757, 769, 800, 806, 823, 830, 853, 866, 885, 892, 907, 947, 948, 962, 968, 981, 988, 992, 998, 1004, 1038, 1046, 1049, 1060, 1067, 1074, 1077, 1100, 1119, 1137, 1143, 1156, 1166, 1175, 1183, 1201, 1211, 1217, 1224, 1226, 1248, 1250, 1261, 1274, 1280, 1302, 1312, 1328, 1337, 1340, 1345, 1366, 1368, 1374, 1382, 1391, 1395, 1414, 1420, 1459, 1470, 1482, 1486, 1489, 1494, 1501, 1504, 1504, 1514, 1516, 1530, 1532, 1620, 1628, 1639, 1655, 2978, 2999, 3005, 3025, 3025, 3028, 3035, 3037, 3067, 3070, 3083, 3092, 3092, 3109, 3145, 3152, 3162, 3171, 3174, 3179, 3189, 3204, 3205, 3470, 3506
Zero-point energy: 1096 kJ/mol
Entropy at 298.15 K (vibrations below 60 cm^-1 counted as 60): 619.5 J/(mol K)
Rotational constants (GHz): 0.347, 0.197, 0.138

N[C@@H](Br)[C@@H]1CCCCC[C@@H]1CC(=O)[C@@H]1CCCN1C(F)F, C15H25BrF2N2O:

Frequencies (harmonic, cm-1): 11, 19, 36, 47, 62, 75, 84, 95, 112, 127, 131, 158, 177, 205, 212, 238, 259, 289, 300, 311, 332, 340, 374, 380, 398, 413, 470, 494, 515, 539, 547, 553, 584, 634, 642, 728, 744, 765, 815, 815, 820, 835, 858, 870, 886, 904, 924, 938, 958, 966, 995, 1004, 1010, 1013, 1031, 1055, 1062, 1083, 1102, 1106, 1118, 1128, 1146, 1150, 1172, 1175, 1193, 1203, 1228, 1232, 1240, 1243, 1246, 1265, 1269, 1299, 1300, 1310, 1315, 1321, 1332, 1346, 1350, 1354, 1358, 1375, 1379, 1382, 1387, 1395, 1399, 1405, 1410, 1419, 1436, 1444, 1453, 1490, 1492, 1495, 1496, 1505, 1512, 1514, 1533, 1672, 1774, 2952, 3002, 3006, 3013, 3021, 3022, 3026, 3030, 3034, 3063, 3065, 3067, 3071, 3075, 3077, 3082, 3090, 3095, 3114, 3118, 3131, 3139, 3170, 3526, 3618
Zero-point energy: 1045 kJ/mol
Entropy at 298.15 K (vibrations below 60 cm^-1 counted as 60): 647.5 J/(mol K)
Rotational constants (GHz): 0.428, 0.104, 0.090

N[C@@H](Br)[C@@H]1CCCCC[C@H]1CC(=O)[C@@H]1CCCN1C(F)F, C15H25BrF2N2O:

Frequencies (harmonic, cm-1): 7, 22, 30, 48, 60, 62, 75, 102, 122, 128, 152, 165, 174, 225, 233, 252, 263, 272, 278, 321, 338, 344, 370, 394, 413, 425, 437, 491, 513, 555, 574, 581, 608, 621, 631, 675, 738, 791, 793, 807, 829, 843, 871, 873, 879, 892, 918, 936, 953, 956, 986, 998, 1002, 1022, 1027, 1048, 1059, 1081, 1095, 1115, 1120, 1126, 1148, 1157, 1161, 1181, 1198, 1201, 1215, 1228, 1234, 1239, 1261, 1266, 1276, 1290, 1292, 1314, 1326, 1330, 1340, 1346, 1350, 1361, 1364, 1377, 1380, 1386, 1390, 1393, 1398, 1404, 1412, 1431, 1438, 1450, 1457, 1492, 1494, 1495, 1497, 1509, 1511, 1515, 1534, 1672, 1760, 3013, 3017, 3018, 3021, 3026, 3028, 3029, 3037, 3044, 3048, 3062, 3067, 3068, 3073, 3075, 3082, 3086, 3098, 3119, 3121, 3122, 3132, 3138, 3533, 3626
Zero-point energy: 1046 kJ/mol
Entropy at 298.15 K (vibrations below 60 cm^-1 counted as 60): 643.7 J/(mol K)
Rotational constants (GHz): 0.382, 0.141, 0.120

C=C[C@@H](O)O/C=C\C=O, C6H8O3:

Frequencies (harmonic, cm-1): 34, 75, 97, 133, 144, 241, 291, 373, 391, 395, 476, 534, 582, 690, 755, 794, 956, 963, 970, 986, 1018, 1022, 1032, 1093, 1164, 1180, 1266, 1305, 1318, 1365, 1392, 1440, 1462, 1464, 1682, 1700, 1737, 2975, 3053, 3158, 3172, 3191, 3220, 3253, 3795
Zero-point energy: 349 kJ/mol
Entropy at 298.15 K (vibrations below 60 cm^-1 counted as 60): 408.2 J/(mol K)
Rotational constants (GHz): 4.335, 0.678, 0.617